Conformers of COC(=O)[C@@H]1[C@@H]2CSCC[C@@H]2[C@@H](C)S[C@H]1OC, computed (isolated molecules, atoms numbered as in the SMILES, hydrogens last, ±0.1 kcal/mol)

conformer	shape	energy above the lowest (kcal/mol)
1	C1-O2-C3-O4 0°; O2-C3-C5-C6 -88°; S14-C15-O16-C17 -85°; C3 on C5 equatorial; C7 on C6 axial; C10 on C11 equatorial; C13 on C12 equatorial; O16 on C15 equatorial; C5 on C6 equatorial; C12 on C11 axial	0.00
2	C1-O2-C3-O4 -2°; O2-C3-C5-C6 96°; S14-C15-O16-C17 -83°; C3 on C5 equatorial; C7 on C6 axial; C10 on C11 equatorial; C13 on C12 equatorial; O16 on C15 equatorial; C5 on C6 equatorial; C12 on C11 axial	1.03
3	C1-O2-C3-O4 0°; O2-C3-C5-C6 -86°; S14-C15-O16-C17 -86°	4.01